## Computed conformers of O=C(N[C@]12CCO[C@H]1NCO2)c1ncnc2cnnnc12 (gas phase, atoms numbered as in the SMILES, hydrogens last, ±0.1 kcal/mol)

| conformer | shape | energy above the lowest (kcal/mol) |
| --- | --- | --- |
| 1 | O1-C2-N3-C4 -9°; C2-N3-C4-C5 169°; O1-C2-C12-N13 -6°; hydrogen bond N3-H···N20 1.93 Å; hydrogen bond N9-H···O1 2.24 Å | 0.00 |
| 2 | O1-C2-N3-C4 -12°; C2-N3-C4-C5 169°; O1-C2-C12-N13 147° | 1.49 |
| 3 | O1-C2-N3-C4 -2°; C2-N3-C4-C5 62°; O1-C2-C12-N13 -2°; hydrogen bond N3-H···N20 1.95 Å | 2.62 |
| 4 | O1-C2-N3-C4 10°; C2-N3-C4-C5 -51°; O1-C2-C12-N13 8°; hydrogen bond N3-H···N20 1.94 Å | 3.39 |
| 5 | O1-C2-N3-C4 -5°; C2-N3-C4-C5 63°; O1-C2-C12-N13 144° | 3.52 |